## Geometry, calculated (gas phase, Å, at the energy minimum)

### NC[C@H]1CN[C@@H](C(N)=O)C1, C6H13N3O

Rotational constants (GHz): 1.804, 1.241, 1.004

23
NC[C@H]1CN[C@@H](C(N)=O)C1
H 0.74 -0.52 -1.73
C 0.04 1.26 -0.61
N -1.91 -0.22 -0.88
H -0.51 -2.79 1.97
H 2.40 -0.89 0.42
C 0.50 -1.79 0.52
C -0.04 1.22 0.93
H -1.19 1.15 -2.37
H -1.99 1.84 -0.96
H 2.00 0.64 -1.33
C 1.37 -0.54 0.35
N 0.13 -2.03 1.79
O 0.23 -2.52 -0.42
H -1.36 -1.01 -1.22
N 1.10 0.43 1.42
H 0.41 2.24 -0.94
C -1.32 1.05 -1.28
H 0.28 -1.31 2.47
C 1.08 0.18 -0.97
H -2.84 -0.32 -1.27
H -0.96 0.70 1.21
H 1.91 1.04 1.50
H -0.04 2.20 1.39

### O=C(O)C/C=C/c1cccc(Br)c1, C10H9BrO2

Rotational constants (GHz): 1.680, 0.170, 0.158

22
O=C(O)C/C=C/c1cccc(Br)c1
C -1.34 2.17 -1.25
H -0.78 4.06 -3.75
H 2.69 -1.13 2.75
H 0.37 1.78 0.06
H -2.09 1.59 -1.79
C 1.51 -2.80 2.13
H -1.57 -0.45 -0.74
H -1.11 -2.63 -0.02
C 0.07 -0.93 0.60
C 1.15 -0.53 1.39
H -1.89 2.89 -0.64
C -0.72 -0.01 -0.23
C -0.55 2.98 -2.24
C -0.28 -2.29 0.59
H 2.06 -3.53 2.72
C 0.44 -3.20 1.35
O 0.64 3.15 -2.23
Br -0.06 -5.02 1.31
C 1.86 -1.45 2.14
H 1.44 0.51 1.42
C -0.48 1.30 -0.40
O -1.35 3.54 -3.17

### CC(=O)C/C=C\C=C\S, C7H10OS

Rotational constants (GHz): 2.506, 0.597, 0.521

19
CC(=O)C/C=C\C=C\S
O 0.12 -2.13 -0.58
C 1.12 -0.94 -2.38
C -0.22 0.43 1.63
H -0.39 1.98 -1.43
C -1.03 -0.14 -1.22
C -0.50 1.18 -0.71
C 0.08 -1.17 -1.33
H 1.55 0.06 -2.27
H -0.29 -1.42 3.62
H -1.48 -0.00 -2.20
H 0.47 1.74 3.14
H 0.66 -0.98 -3.37
S 0.13 -0.33 4.27
H 1.91 -1.68 -2.31
C -0.15 1.41 0.56
H -0.54 -0.58 1.40
H 0.21 2.39 0.83
H -1.79 -0.55 -0.55
C 0.13 0.74 2.89

### C(=C\[C@H]1CCCc2nc[nH]c21)/c1cncnn1, C12H13N5

Rotational constants (GHz): 0.975, 0.249, 0.228

30
C(=C\[C@H]1CCCc2nc[nH]c21)/c1cncnn1
H 2.59 2.50 -0.29
N -4.48 0.46 -1.62
H 3.22 -1.22 -0.07
H -0.02 -0.49 3.09
N 1.73 2.04 2.32
H 3.08 0.53 -1.88
C -3.33 0.58 -0.98
H -5.62 -0.90 -2.68
H 3.80 1.36 0.28
C 2.74 1.47 0.04
N -3.88 -1.79 -2.09
N 0.59 0.17 2.65
C -4.69 -0.75 -2.15
C 2.35 0.48 -1.06
N -2.72 -1.66 -1.45
C 1.22 0.03 1.43
C -2.43 -0.49 -0.89
H -3.10 1.54 -0.53
H 1.33 -2.06 1.05
C 1.14 -1.13 0.50
C -1.15 -0.34 -0.19
H 0.58 1.76 4.08
C 2.27 -0.95 -0.54
H -0.36 -2.19 -0.73
H -1.00 0.60 0.34
H 2.11 -1.65 -1.36
C -0.19 -1.27 -0.18
C 0.94 1.40 3.13
C 1.91 1.19 1.25
H 1.38 0.76 -1.48

### C1CC([C@H]2O[C@H]2[C@H]2CO2)C1, C8H12O2

Rotational constants (GHz): 2.877, 0.730, 0.631

22
C1CC([C@H]2O[C@H]2[C@H]2CO2)C1
C 0.83 0.77 0.47
C 1.30 -2.06 -1.50
C -2.70 0.99 1.58
H 2.00 -2.88 -1.41
C 1.87 -0.62 -1.47
C 0.63 -0.20 -0.64
H 2.04 -0.11 -2.42
H -0.57 -2.08 -0.20
H -0.16 0.13 -1.30
H -2.41 0.76 2.60
H -0.15 1.86 2.12
C -1.67 1.43 0.64
C -0.26 1.54 1.09
H -1.83 1.27 -0.42
O -2.57 2.37 1.23
H -3.58 0.50 1.20
H 0.68 -2.22 -2.38
C 0.45 -1.69 -0.27
H 0.98 -1.92 0.66
H 2.77 -0.57 -0.87
O 0.66 2.16 0.18
H 1.69 0.56 1.11

### C1CC([C@H]2O[C@H]2[C@@H]2CO2)C1, C8H12O2

Rotational constants (GHz): 2.818, 0.751, 0.641

22
C1CC([C@H]2O[C@H]2[C@@H]2CO2)C1
H -1.24 3.40 -1.42
H -2.55 1.42 -0.63
H 1.13 1.96 -0.42
C -0.90 -0.33 0.63
H -0.28 2.35 -2.47
H 2.94 -3.15 0.69
H -0.28 2.30 0.60
C 0.05 1.88 -0.35
H 1.43 -1.50 -0.45
C -1.74 1.19 -1.32
O 2.43 -1.21 1.40
C 2.20 -2.61 1.28
H -0.07 -1.52 2.27
H -2.15 0.70 -2.20
H 0.01 -0.10 -1.28
H -1.60 0.14 1.32
C -0.00 -1.33 1.21
C 1.32 -1.65 0.62
H 1.86 -3.10 2.18
C -0.58 0.48 -0.58
C -0.81 2.41 -1.52
O -1.15 -1.73 0.45